# Isomers of C6H14N2O2S, calculated (gas phase, 298.15 K, machine-learned potential, ±0.5 kcal/mol)

isomer,relative enthalpy (kcal/mol)
CSCNC(=O)OCN(C)C,0.0
CSCOC(=O)NCN(C)C,3.0
CN(C)C/C=N/CS(C)(=O)=O,34.5
CN(C)CC(=N)OC[S@@](C)=O,41.2